Isomers, computed (isolated molecules, 298.15 K, from a machine-learned potential, ±0.2 kcal/mol):

C8H14O2S:

{"isomer": "CS(=O)(=O)C/C=C/CC1CC1", "relative_enthalpy_kcal_per_mol": 0.0}
{"isomer": "CS(=O)(=O)C/C=C\\CC1CC1", "relative_enthalpy_kcal_per_mol": 1.3}

C7H13NO3Si:

{"isomer": "C[Si](C)(C)[C@@H]1C(=O)NC(=O)[C@@H]1O", "relative_enthalpy_kcal_per_mol": 0.0}
{"isomer": "C[Si](C)(C)[C@@H]1C(=O)NC(=O)[C@H]1O", "relative_enthalpy_kcal_per_mol": 1.0}